## Computed enthalpies of isomers (isolated molecules, 298.15 K)

### C12H21N5O4S (±1.3 kJ/mol)

| isomer | ΔH relative to the lowest isomer listed (kJ/mol) |
| --- | --- |
| CN(C)C#C[C@@H]1N[C@H](C(=O)OCNNCN)[C@H](C(=O)O)CS1 | 25 |
| CN(C)C#C[C@@H]1N[C@@H](C(=O)OCNNCN)[C@H](C(=O)O)CS1 | 18 |
| CN(C)C#C[C@@H]1N[C@@H](C(=O)OCNNCN)[C@@H](C(=O)O)CS1 | 7 |
| CN(C)C#C[C@@H]1N[C@H](C(=O)OCNNCN)[C@@H](C(=O)O)CS1 | 0 |

### C7H13NO3 (±2 kJ/mol)

| isomer | ΔH relative to the lowest isomer listed (kJ/mol) |
| --- | --- |
| COC(=O)[C@@H](C)CNC(C)=O | 51 |
| COC(=O)[C@@H](C)CCC(N)=O | 36 |
| CC(=O)N[C@@H](C)COC(C)=O | 36 |
| COC(=O)CC[C@@H](C)C(N)=O | 33 |
| CC(=O)OCC(C)(C)C(N)=O | 24 |
| CC(=O)OCC[C@@H](C)C(N)=O | 21 |
| CC(=O)NCC[C@@H](C)C(=O)O | 13 |
| CC(=O)O[C@@H](C)CCC(N)=O | 11 |
| CC(=O)OC(C)(C)CC(N)=O | 10 |
| CC(=O)N[C@@H](C)CCC(=O)O | 2 |
| CC(=O)NCC(C)(C)C(=O)O | 0 |
| CC(=O)NC(C)(C)CC(=O)O | 0 |

### C9H17NO (±0.9 kJ/mol)

| isomer | ΔH relative to the lowest isomer listed (kJ/mol) |
| --- | --- |
| C1CC[C@@H]2CCN[C@@H]2COC1 | 7 |
| C1CC[C@@H]2CCN[C@H]2COC1 | 0 |

### C12H15NO2 (±1 kJ/mol)

| isomer | ΔH relative to the lowest isomer listed (kJ/mol) |
| --- | --- |
| COC/C=C\C=N/c1ccc(OC)cc1 | 22 |
| COC/C=C/C=N\c1ccc(OC)cc1 | 13 |
| COC/C=C\C=N\c1ccc(OC)cc1 | 9 |
| COC/C=C/C=N/c1ccc(OC)cc1 | 0 |

### C3H4O4 (±0.7 kJ/mol)

| isomer | ΔH relative to the lowest isomer listed (kJ/mol) |
| --- | --- |
| COC(=O)/C=[O+]\[O-] | 18 |
| COC(=O)/C=[O+]/[O-] | 0 |

### C7H8O3 (±0.8 kJ/mol)

| isomer | ΔH relative to the lowest isomer listed (kJ/mol) |
| --- | --- |
| C=C/C=C(/O)C(=O)C(C)=O | 20 |
| C=C/C=C(\O)C(=O)C(C)=O | 0 |

### C12H10ClF3O2 (±1.2 kJ/mol)

| isomer | ΔH relative to the lowest isomer listed (kJ/mol) |
| --- | --- |
| C=CO[C@@H](/C=C\c1ccc(Cl)cc1)OC(F)(F)F | 6 |
| C=CO[C@@H](/C=C/c1ccc(Cl)cc1)OC(F)(F)F | 0 |

### C5H7NO3S (±0.8 kJ/mol)

| isomer | ΔH relative to the lowest isomer listed (kJ/mol) |
| --- | --- |
| CS(=O)(=O)/C=C\C=N/C=O | 18 |
| CS(=O)(=O)/C=C\C=N\C=O | 9 |
| CS(=O)(=O)/C=C/C=N\C=O | 8 |
| CS(=O)(=O)/C=C/C=N/C=O | 0 |